**Reaction enthalpies from bond strengths, computed (gas phase, 298.15 K, bond dissociation enthalpies in kcal/mol, machine-learned potential, ±0.7 kcal/mol)**

CC(=O)Oc1ccc2nc(C(C)(C)C)[nH]c2c1 + hydrogen chloride, Cl -> CC(C)(C)c1nc2ccc(Cl)cc2[nH]1 + acetic acid, CC(=O)O; broken C-O in CC(=O)Oc1ccc2nc(C(C)(C)C)[nH]c2c1 99.9, Cl-H in hydrogen chloride, Cl 103.0; formed C-Cl in CC(C)(C)c1nc2ccc(Cl)cc2[nH]1 97.1, O-H in acetic acid, CC(=O)O 109.3; ΔH 202.9 - 206.4 = -3.5 kcal/mol

CC(=O)Oc1ccc2nc(C(C)C)[nH]c2c1 + ammonia, N -> CC(C)c1nc2ccc(N)cc2[nH]1 + acetic acid, CC(=O)O; broken C-O in CC(=O)Oc1ccc2nc(C(C)C)[nH]c2c1 99.9, N-H in ammonia, N 107.2; formed C-N in CC(C)c1nc2ccc(N)cc2[nH]1 103.0, O-H in acetic acid, CC(=O)O 109.3; ΔH 207.1 - 212.3 = -5.2 kcal/mol

CC(=O)Oc1ccc2nc(C(F)(F)F)[nH]c2c1 + hydrogen peroxide, OO -> CC(=O)Oc1ccc2nc(O)[nH]c2c1 + OC(F)(F)F; broken C-C in CC(=O)Oc1ccc2nc(C(F)(F)F)[nH]c2c1 110.4, O-O in hydrogen peroxide, OO 50.1; formed C-O in CC(=O)Oc1ccc2nc(O)[nH]c2c1 120.8, C-O in OC(F)(F)F 114.6; ΔH 160.5 - 235.4 = -74.9 kcal/mol